Heats of reaction (computed, gas phase, 298.15 K, from a machine-learned potential, ±0.03 eV)

reaction: type | heat of reaction (eV) | Gibbs energy of reaction (eV)
COC(=O)c1cnccc1C(C)C -> COC(=O)c1cnccc1C1CC1 + hydrogen ([H][H]): reverse of the opening of the three-membered ring with hydrogen | 1.602 | 1.247
COC(=O)c1c(C2CC2)ccnc1[N+](=O)[O-] + water (O) -> COC(=O)c1cnccc1C1CC1 + nitric acid (O[N+](=O)[O-]): reverse of the nitration of the aromatic ring with nitric acid | 1.078 | 1.020
acetic acid (CC(=O)O) + COP(=O)(OC)C(C)CN -> COP(=O)(OC)C(C)CNC(C)=O + water (O): reverse of the hydrolysis of the C(=O)-N bond | -0.353 | -0.301
COP(=O)(OC)C(C)C(Cl)NC(C)=O + hydrogen chloride (Cl) -> COP(=O)(OC)C(C)CNC(C)=O + chlorine (ClCl): reverse of the chlorination of a saturated carbon | 1.259 | 1.232
C=S + 2-methylthiophene (Cc1cccs1) -> S=Cc1cccs1 + methane (C): reverse of the exchange of groups with methane | -0.583 | -0.498
O=[N+]([O-])c1ccc(C=S)s1 + water (O) -> S=Cc1cccs1 + nitric acid (O[N+](=O)[O-]): reverse of the nitration of the aromatic ring with nitric acid | 1.072 | 1.019